**Computed electron affinities of radicals (isolated molecules, 298.15 K, machine-learned potential, ±0.5 kcal/mol)**

radical: anion; electron affinity (kcal/mol)
Fc1ccc([S])nn1: Fc1ccc([S-])nn1; 70.1